Calculated positions (bohr) and forces (hartree/bohr, ±0.00018), one bond to hydrogen stretched or pressed. Atoms in the order of the SMILES, hydrogens last

| molecule | bond | relaxed length (bohr) | length (bohr) | force on H, away from its neighbour (hartree/bohr) | energy above the relaxed shape (hartree) |
| --- | --- | --- | --- | --- | --- |
| CSNC(=O)Nc1ccco1 | C1–H12 | 2.060 | 2.472 | -0.0778 | 0.0197 |
| CC#C[C@H]1C=C[C@@H]([S@@](C)=O)C=C1 | C9–H21 | 2.054 | 2.464 | -0.0787 | 0.0197 |
| COC(=O)NC(=O)NF | C1–H11 | 2.052 | 1.887 | 0.0736 | 0.0055 |

CSNC(=O)Nc1ccco1

19
positions, forces
C 0.092 4.399 -4.908 -0.0175 -0.0070 -0.0644
S -2.811 4.024 -3.165 -0.0012 -0.0003 -0.0036
N -1.834 4.234 -0.165 0.0009 0.0003 -0.0003
C -0.760 2.312 1.272 0.0005 -0.0010 0.0001
O 0.147 2.739 3.332 -0.0003 0.0000 -0.0002
N -0.840 -0.016 0.162 -0.0002 0.0008 -0.0001
C 0.021 -2.187 1.335 -0.0002 -0.0007 -0.0001
C 1.111 -2.716 3.590 0.0003 0.0005 0.0008
C 1.529 -5.399 3.551 -0.0003 -0.0001 -0.0007
C 0.667 -6.254 1.306 0.0002 -0.0001 0.0005
O -0.273 -4.286 -0.097 -0.0001 0.0005 -0.0002
H -0.503 4.148 -7.294 0.0186 0.0080 0.0751
H 0.887 6.266 -4.594 -0.0007 0.0003 -0.0037
H 1.442 2.942 -4.387 -0.0003 -0.0012 -0.0034
H -1.665 5.946 0.648 0.0000 0.0003 0.0001
H -1.776 -0.208 -1.487 0.0001 0.0000 0.0001
H 1.539 -1.375 5.049 0.0000 -0.0003 -0.0002
H 2.359 -6.528 5.021 0.0002 -0.0001 0.0002
H 0.563 -8.080 0.430 0.0000 -0.0001 0.0000

CC#C[C@H]1C=C[C@@H]([S@@](C)=O)C=C1

24
positions, forces
C 5.043 -4.673 2.812 0.0001 -0.0005 0.0003
C 4.031 -2.228 2.037 -0.0004 0.0007 -0.0003
C 3.199 -0.202 1.401 0.0001 -0.0003 0.0002
C 2.116 2.233 0.606 -0.0006 -0.0001 -0.0003
C 1.763 2.270 -2.219 0.0008 0.0000 0.0005
C -0.485 2.478 -3.334 -0.0006 0.0000 -0.0003
C -2.894 2.681 -1.889 0.0007 -0.0003 0.0003
S -4.948 -0.059 -2.620 -0.0029 -0.0028 -0.0002
C -3.118 -2.452 -1.071 -0.0340 -0.0585 -0.0107
O -7.280 0.287 -1.103 0.0009 0.0004 -0.0005
C -2.551 2.956 0.888 0.0000 0.0002 -0.0002
C -0.308 2.743 2.011 0.0007 -0.0002 0.0004
H 3.560 -6.098 2.846 0.0000 0.0001 0.0000
H 6.505 -5.300 1.510 0.0001 0.0000 -0.0001
H 5.866 -4.557 4.693 0.0000 0.0000 0.0000
H 3.482 3.704 1.106 0.0002 0.0002 0.0000
H 3.459 2.101 -3.349 -0.0001 0.0000 0.0000
H -0.611 2.482 -5.376 0.0000 0.0001 0.0000
H -4.066 4.213 -2.630 -0.0002 -0.0001 -0.0001
H -1.243 -2.547 -1.914 -0.0012 -0.0031 -0.0008
H -4.332 -4.567 -1.427 0.0387 0.0676 0.0115
H -2.998 -2.016 0.934 -0.0020 -0.0032 0.0001
H -4.238 3.284 1.992 -0.0003 0.0000 0.0002
H -0.156 2.913 4.043 -0.0001 0.0000 -0.0001

COC(=O)NC(=O)NF

14
positions, forces
C -3.670 3.487 0.363 0.0478 0.0508 -0.0078
O -1.278 2.574 1.258 0.0019 -0.0005 0.0004
C -0.436 0.527 0.055 -0.0011 0.0003 -0.0003
O -1.531 -0.529 -1.653 0.0003 0.0004 0.0005
N 1.843 -0.193 1.057 0.0005 -0.0003 0.0000
C 3.278 -2.331 0.440 0.0001 -0.0004 -0.0002
O 4.964 -3.042 1.779 -0.0003 0.0002 -0.0002
N 2.682 -3.326 -1.913 0.0012 -0.0001 0.0006
F 3.593 -5.765 -2.126 -0.0001 0.0002 0.0000
H -4.099 5.108 1.540 0.0009 0.0005 -0.0007
H -4.991 2.152 0.551 -0.0511 -0.0524 0.0077
H -3.523 4.036 -1.609 0.0009 0.0011 0.0002
H 2.466 0.731 2.598 0.0000 0.0001 0.0001
H 0.818 -3.315 -2.361 -0.0010 0.0000 -0.0003